## Geometry (calculated, isolated molecules, Å, at the energy minimum)

### O=C[C@H]1NC(=O)[C@H]1[N+](=O)[O-], C4H4N2O4

Rotational constants (GHz): 1.834, 1.364, 0.937

14
O=C[C@H]1NC(=O)[C@H]1[N+](=O)[O-]
C 0.438 -1.146 -1.307
H -1.239 1.110 -1.755
H 1.461 0.700 -1.097
O -0.446 -1.684 1.080
C -0.978 1.185 0.381
C 0.349 0.468 0.793
N 0.100 -0.733 1.624
H 1.199 -1.870 -0.982
O -0.374 -1.405 -2.157
N -0.647 1.068 -0.940
H 1.079 1.081 1.306
O 0.421 -0.667 2.795
C 0.538 0.249 -0.725
O -1.899 1.644 0.982

### CS(=O)(=O)COc1cnc2ncnnc2c1Cl, C8H7ClN4O3S

Rotational constants (GHz): 0.839, 0.233, 0.202

24
CS(=O)(=O)COc1cnc2ncnnc2c1Cl
O -1.001 -0.391 -2.314
N -0.151 2.352 0.398
C 0.245 -0.193 1.601
H 1.165 -2.827 -1.023
O -1.032 -2.836 -2.805
C 0.604 0.052 0.304
N -1.098 3.130 2.361
C 0.384 1.349 -0.244
Cl 0.529 -1.703 2.346
H -0.308 -2.244 -0.201
C -1.440 2.852 3.596
C 1.021 -1.418 -3.576
N -0.741 0.677 3.610
H 1.551 -2.359 -3.695
O 1.253 -0.868 -0.473
C 0.494 -1.982 -0.891
N -1.283 1.669 4.252
C -0.362 0.872 2.324
S -0.320 -1.645 -2.454
H -1.899 3.633 4.185
H 0.684 1.510 -1.271
H 1.671 -0.636 -3.194
H 0.570 -1.112 -4.518
C -0.534 2.115 1.681

### FC(F)(F)c1cccc(CNc2ccnnc2)c1, C12H10F3N3

Rotational constants (GHz): 0.667, 0.239, 0.210

28
FC(F)(F)c1cccc(CNc2ccnnc2)c1
F 3.365 -1.581 -2.869
C 1.896 0.418 1.398
H 0.334 0.535 -1.598
C 0.971 0.802 0.430
N -4.171 -1.243 0.720
H -2.817 -2.190 1.905
C -1.943 -0.396 1.106
N -1.302 1.677 -0.006
H 1.829 0.833 2.396
H -0.988 -0.541 1.588
C -3.498 0.718 -0.281
C 2.899 -0.495 1.098
F 1.415 -2.428 -2.548
H -1.693 2.519 -0.389
H -0.302 1.775 1.842
C 2.061 -0.659 -1.142
H 0.300 2.823 0.566
C 2.113 -1.284 -2.505
H 3.761 -1.752 -0.420
C -0.091 1.826 0.768
C 2.986 -1.040 -0.177
C -2.969 -1.323 1.277
N -4.428 -0.195 -0.073
C 1.055 0.254 -0.845
C -2.209 0.687 0.286
F 1.604 -0.482 -3.444
H 3.610 -0.787 1.857
H -3.786 1.530 -0.938

### O/N=C/c1nccc2cncnc12, C8H6N4O

Rotational constants (GHz): 1.527, 0.588, 0.424

19
O/N=C/c1nccc2cncnc12
N -1.121 0.211 1.345
O -3.276 -0.332 -2.872
H -3.328 -0.434 -3.825
C 2.308 -0.043 0.034
N 0.712 -0.261 -1.754
C 1.257 0.104 0.958
N -1.903 -0.308 -2.644
H 2.422 0.332 2.778
C -1.672 -0.172 -1.395
C -0.288 -0.125 -0.906
C 1.425 0.295 2.353
N 0.414 0.434 3.172
H 3.340 -0.017 0.357
C -0.068 0.067 0.494
H 2.752 -0.332 -2.037
C 1.981 -0.218 -1.287
H -2.477 -0.088 -0.675
H -1.653 0.501 3.295
C -0.826 0.384 2.608

### O/N=C\c1nccc2cncnc12, C8H6N4O

Rotational constants (GHz): 1.737, 0.615, 0.454

19
O/N=C\c1nccc2cncnc12
H -2.159 -0.496 2.375
H -1.959 2.016 0.156
H 0.851 2.503 -2.805
C 0.227 -1.766 1.219
C -0.854 0.201 0.613
C 2.046 -0.262 -1.651
N -0.770 -0.862 1.398
C -1.929 1.165 0.818
O -2.911 0.104 2.580
C 0.916 1.636 -2.163
N 1.954 0.793 -2.421
C 1.126 -0.524 -0.606
C 0.101 0.418 -0.437
H 1.963 -2.386 0.141
N -2.872 1.143 1.702
N 0.002 1.513 -1.234
H 2.865 -0.948 -1.837
C 1.183 -1.646 0.250
H 0.220 -2.603 1.902